Calculated conformers of NC(=O)[C@@H]1CCC[C@H](C(F)(F)F)O1 (isolated molecules, atoms numbered as in the SMILES, hydrogens last, from a machine-learned potential, ±0.4 kJ/mol):

conformer,shape,energy above the lowest (kJ/mol)
1,H14-N1-C2-O3 -177°; N1-C2-C4-C5 120°; C7-C8-C9-F10 59°; C2 on C4 equatorial; C9 on C8 equatorial,0.0
2,H14-N1-C2-O3 -176°; N1-C2-C4-C5 120°; C7-C8-C9-F10 -64°,20.1
3,H14-N1-C2-O3 1°; N1-C2-C4-C5 126°; C7-C8-C9-F10 65°,22.7